**Heats of reaction, computed (isolated molecules, 298.15 K, machine-learned potential, ±0.018 eV)**

reaction: type, ΔH (eV), Gibbs energy of reaction (eV)
- OCC#CBr + hydrogen ([H][H]) -> OCC=CBr: hydrogenation of the C#C bond to C=C, -2.127, -1.728
- OCC#CBr + hydrogen chloride (Cl) -> OCC#CCl + hydrogen bromide (Br): exchange of bromine for chlorine, 0.074, 0.075
- OCC#CBr -> O=CC#CBr + hydrogen ([H][H]): loss of hydrogen from the alcohol, 0.826, 0.458
- OCC#CBr + methane (C) -> CC#CBr + methanol (CO): exchange of groups with methane, 0.085, 0.042